# Calculated conformers of C[C@H]1[C@H](O[C@H]2CN[C@@H]3CCN[C@@]3(F)C2)OCC[C@H]1N (gas phase, atoms numbered as in the SMILES, hydrogens last, ±0.1 kcal/mol)

conformer: shape, relative energy (kcal/mol)
1: C2-C3-O4-C5 172°; C3-O4-C5-C6 102°; C17-C18-N19-H42 -176°; C1 on C2 equatorial; O4 on C3 equatorial; N19 on C18 axial; O4 on C5 equatorial; C9 on C8 equatorial; N11 on C12 equatorial; F13 on C12 axial, 0.00
2: C2-C3-O4-C5 170°; C3-O4-C5-C6 130°; C17-C18-N19-H42 -59°; C1 on C2 equatorial; O4 on C3 equatorial; N19 on C18 axial; O4 on C5 equatorial; C9 on C8 equatorial; N11 on C12 equatorial; F13 on C12 axial, 0.92
3: C2-C3-O4-C5 173°; C3-O4-C5-C6 100°; C17-C18-N19-H42 -62°; C1 on C2 equatorial; O4 on C3 equatorial; N19 on C18 axial; O4 on C5 equatorial; C9 on C8 equatorial; N11 on C12 equatorial; F13 on C12 axial, 1.71
4: C2-C3-O4-C5 168°; C3-O4-C5-C6 148°; C17-C18-N19-H42 -168°, 2.00